## Proton affinities, calculated (isolated molecules, 298.15 K, from a machine-learned potential, ±2 kJ/mol)

### CC(=O)CCC(C)CO

{"ion_formed": "CC(=[OH+])CCC(C)CO", "atom": "O", "proton_affinity_kj_per_mol": 900.3}

### CC(=O)CCC(C)OS(=O)(=O)O

{"ion_formed": "CC(=[OH+])CCC(C)OS(=O)(=O)O", "atom": "O", "proton_affinity_kj_per_mol": 853.5}

### CC(=O)CCC(C)S

{"ion_formed": "CC(=[OH+])CCC(C)S", "atom": "O", "proton_affinity_kj_per_mol": 866.3}
{"ion_formed": "CC(=O)CCC(C)[SH2+]", "atom": "S", "proton_affinity_kj_per_mol": 811.9}

### CC(=O)CCC(C)[N+](=O)[O-]

{"ion_formed": "CC(=[OH+])CCC(C)[N+](=O)[O-]", "atom": "O", "proton_affinity_kj_per_mol": 845.5}

### CC(=O)NC(C)CCBr

{"ion_formed": "CC(=[OH+])NC(C)CCBr", "atom": "O", "proton_affinity_kj_per_mol": 912.5}

### CC(=O)NC(C)CCC(F)(F)F

{"ion_formed": "CC(=[OH+])NC(C)CCC(F)(F)F", "atom": "O", "proton_affinity_kj_per_mol": 899.4}

### CC(=O)NC(C)CCC1CC1

{"ion_formed": "CC(=[OH+])NC(C)CCC1CC1", "atom": "O", "proton_affinity_kj_per_mol": 912.6}

### CC(=O)NC(C)CCC=O

{"ion_formed": "CC(=[OH+])NC(C)CCC=O", "atom": "O", "proton_affinity_kj_per_mol": 943.8}

### CC(=O)NC(C)CCCN

{"ion_formed": "CC(=O)NC(C)CCC[NH3+]", "atom": "N", "proton_affinity_kj_per_mol": 1004.7}
{"ion_formed": "CC(=[OH+])NC(C)CCCN", "atom": "O", "proton_affinity_kj_per_mol": 951.0}

### CC(=O)NC(C)CCCO

{"ion_formed": "CC(=[OH+])NC(C)CCCO", "atom": "O", "proton_affinity_kj_per_mol": 935.6}

### CC(=O)NC(C)CCCc1ccccc1

{"ion_formed": "CC(=[OH+])NC(C)CCCc1ccccc1", "atom": "O", "proton_affinity_kj_per_mol": 933.1}

### CC(=O)NC(C)CCCl

{"ion_formed": "CC(=[OH+])NC(C)CCCl", "atom": "O", "proton_affinity_kj_per_mol": 907.8}